Conformers (computed, isolated molecules, atoms numbered as in the SMILES, hydrogens last, machine-learned potential, ±0.4 kJ/mol):

CCO[C@@H]1CC[C@H]2CCC[C@H]2C1:

conformer: shape | energy above the lowest (kJ/mol)
1: C1-C2-O3-C4 -170°; C2-O3-C4-C5 -68°; O3 on C4 axial; C8 on C7 axial; C10 on C11 equatorial | 0.0
2: C1-C2-O3-C4 172°; C2-O3-C4-C5 -171°; O3 on C4 axial; C8 on C7 axial; C10 on C11 equatorial | 0.0
3: C1-C2-O3-C4 -176°; C2-O3-C4-C5 -77°; O3 on C4 equatorial; C8 on C7 equatorial; C10 on C11 axial | 0.7
4: C1-C2-O3-C4 173°; C2-O3-C4-C5 -164°; O3 on C4 equatorial; C8 on C7 equatorial; C10 on C11 axial | 1.0

CO[C@@H]1CCCC[C@@]23CCC[C@@H]([N+](=O)[O-])[C@H]2[C@@H]13:

1: C1-O2-C3-C4 -171°; C11-C12-N13-O14 -1°; C7 on C8 axial; C17 on C8 equatorial; N13 on C12 axial; C17 on C16 equatorial | 0.0
2: C1-O2-C3-C4 -85°; C11-C12-N13-O14 179°; C7 on C8 axial; C17 on C8 equatorial; N13 on C12 axial; C17 on C16 equatorial | 3.9
3: C1-O2-C3-C4 -86°; C11-C12-N13-O14 161° | 7.3
4: C1-O2-C3-C4 -166°; C11-C12-N13-O14 -180°; C7 on C8 axial; C17 on C8 equatorial; N13 on C12 axial; C17 on C16 equatorial | 8.2
5: C1-O2-C3-C4 -73°; C11-C12-N13-O14 -1°; C7 on C8 axial; C17 on C8 equatorial; N13 on C12 axial; C17 on C16 equatorial | 12.9

CO[C@@H]1CCCC[C@]23CCC[C@@H]([N+](=O)[O-])[C@@H]2[C@H]13:

1: C1-O2-C3-C4 -147°; C11-C12-N13-O14 47° | 0.0
2: C1-O2-C3-C4 -152°; C11-C12-N13-O14 73°; C7 on C8 axial; C17 on C8 equatorial; N13 on C12 equatorial; C17 on C16 equatorial | 2.8
3: C1-O2-C3-C4 -151°; C11-C12-N13-O14 53° | 10.7
4: C1-O2-C3-C4 -77°; C11-C12-N13-O14 54° | 16.4
5: C1-O2-C3-C4 63°; C11-C12-N13-O14 42° | 26.9